Tautomeric equilibria, computed (isolated molecules, 298.15 K, ±1.6 kJ/mol)

tautomer A,tautomer B,ΔH (A to B) (kJ/mol),ΔG (A to B) (kJ/mol),B at equilibrium (%)
CCC(=O)OCC=O,CC=C(O)OCC=O,109.5,111.3,<1
CCC(=O)OCC=O,CCC(=O)OC=CO,27.8,27.1,<1
CCC(=O)OCC=O,CC=C(O)OC=CO,133.4,132.9,<1
CC(=O)Nc1cccc(OCS(C)(=O)=O)c1,CC(O)=Nc1cccc(OCS(C)(=O)=O)c1,46.0,49.0,<1
CC(=O)Nc1cccc(OCS(C)(=O)=O)c1,C=C(O)Nc1cccc(OCS(C)(=O)=O)c1,99.3,102.6,<1
COCN(C)C(=O)CF,COCN(C)C(O)=CF,93.0,94.6,<1